Heats of reaction (calculated, gas phase, 298.15 K, ±0.019 to 0.04 eV):

| reaction | type | reaction enthalpy (eV) | ΔG (eV) |
| --- | --- | --- | --- |
| CC(C)c1ccc(OS(C)(=O)=O)cc1 + water (O) -> CC(C)c1ccc(O)cc1 + CS(=O)(=O)O | hydrolysis of the sulfonate or sulfate | 0.004 | -0.083 |
| CC(C)c1ccc(OS(C)(=O)=O)cc1 + chlorine (ClCl) -> CC(C)c1ccc(OS(C)(=O)=O)c(Cl)c1 + hydrogen chloride (Cl) | chlorination of the aromatic ring | -1.216 | -1.181 |
| CC(C)c1ccc(OS(C)(=O)=O)cc1 + methane (C) -> propane (CCC) + Cc1ccc(OS(C)(=O)=O)cc1 | exchange of groups with methane | 0.168 | 0.054 |
| CC(C)c1ccc(OS(C)(=O)=O)cc1 + chlorine (ClCl) -> CC(C)c1ccc(OS(=O)(=O)CCl)cc1 + hydrogen chloride (Cl) | chlorination of a saturated carbon | -0.957 | -0.922 |
| CC(C)c1ccc(OS(C)(=O)=O)cc1 + nitric acid (O[N+](=O)[O-]) -> CC(C)c1ccc(OS(C)(=O)=O)c([N+](=O)[O-])c1 + water (O) | nitration of the aromatic ring with nitric acid | -1.088 | -1.010 |
| CC(C)c1ccc(OS(C)(=O)=O)cc1 + chlorine (ClCl) -> CC(C)c1ccc(OS(C)(=O)=O)cc1Cl + hydrogen chloride (Cl) | chlorination of the aromatic ring | -1.240 | -1.200 |
| CC(C)c1ccc(OS(C)(=O)=O)cc1 + methane (C) -> ethane (CC) + CCc1ccc(OS(C)(=O)=O)cc1 | exchange of groups with methane | 0.167 | 0.110 |
| CC(C)c1ccc(OS(C)(=O)=O)cc1 + chlorine (ClCl) -> CC(C)(Cl)c1ccc(OS(C)(=O)=O)cc1 + hydrogen chloride (Cl) | chlorination of a saturated carbon | -1.339 | -1.281 |
| CP(C)CP + chlorine (ClCl) -> CP(C)C(P)Cl + hydrogen chloride (Cl) | chlorination of a saturated carbon | -1.186 | -1.148 |
| CP(C)CP + chlorine (ClCl) -> CP(CP)CCl + hydrogen chloride (Cl) | chlorination of a saturated carbon | -1.204 | -1.168 |
| C=CCC(=O)C=CC[N+](=O)[O-] + chlorine (ClCl) -> C=CCC(=O)C=CC(Cl)[N+](=O)[O-] + hydrogen chloride (Cl) | chlorination of a saturated carbon | -1.021 | -0.997 |
| C=CCC(=O)C=CC[N+](=O)[O-] + methanol (CO) -> C=CCC(O)(C=CC[N+](=O)[O-])OC | addition of methanol to the carbonyl group | -0.444 | 0.124 |
| C=CCC(=O)C=CC[N+](=O)[O-] + water (O) -> CC(O)CC(=O)C=CC[N+](=O)[O-] | addition of water to the C=C bond | -0.655 | -0.153 |
| C=CCC(=O)C=CC[N+](=O)[O-] + hydrogen chloride (Cl) -> CC(Cl)CC(=O)C=CC[N+](=O)[O-] | addition of hydrogen chloride to the C=C bond | -0.770 | -0.300 |
| C=CCC(=O)C=CC[N+](=O)[O-] + water (O) -> C=CCC(O)(O)C=CC[N+](=O)[O-] | hydration of the carbonyl group | -0.267 | 0.242 |
| C=CCC(=O)C=CC[N+](=O)[O-] + methane (C) -> C=CCC=O + CC=CC[N+](=O)[O-] | exchange of groups with methane | 0.372 | 0.231 |
| C=CCC(=O)C=CC[N+](=O)[O-] + hydrogen ([H][H]) -> C=CCC(O)C=CC[N+](=O)[O-] | hydrogenation of the C=O bond | -0.648 | -0.266 |
| C=CCC(=O)C=CC[N+](=O)[O-] + hydrogen ([H][H]) -> CCCC(=O)C=CC[N+](=O)[O-] | hydrogenation of the C=C bond | -1.361 | -0.986 |
| c1cnc2c[nH]cc2c1 + chlorine (ClCl) -> Clc1cnc2c[nH]cc2c1 + hydrogen chloride (Cl) | chlorination of the aromatic ring | -1.258 | -1.239 |
| c1cnc2c[nH]cc2c1 + chlorine (ClCl) -> Clc1[nH]cc2cccnc12 + hydrogen chloride (Cl) | chlorination of the aromatic ring | -1.132 | -1.119 |
| c1cnc2c[nH]cc2c1 + nitric acid (O[N+](=O)[O-]) -> O=[N+]([O-])c1ccc2c[nH]cc2n1 + water (O) | nitration of the aromatic ring with nitric acid | -1.321 | -1.264 |
| c1cnc2c[nH]cc2c1 + nitric acid (O[N+](=O)[O-]) -> O=[N+]([O-])c1[nH]cc2cccnc12 + water (O) | nitration of the aromatic ring with nitric acid | -1.248 | -1.188 |
| C=C(C)C=C(N)C1CC1 + hydrogen bromide (Br) -> CC(C=C(N)C1CC1)CBr | addition of hydrogen bromide to the C=C bond | -0.578 | -0.119 |
| C=C(C)C=C(N)C1CC1 + hydrogen ([H][H]) -> C=C(C)C=C(N)CCC | opening of the three-membered ring with hydrogen | -1.570 | -1.230 |
| C=C(C)C=C(N)C1CC1 + bromine (BrBr) -> CC(Br)(C=C(N)C1CC1)CBr | addition of bromine to the C=C bond | -1.189 | -0.678 |
| C=C(C)C=C(N)C1CC1 + chlorine (ClCl) -> C=C(C)C=C(N)C1(Cl)CC1 + hydrogen chloride (Cl) | chlorination of a saturated carbon | -1.277 | -1.241 |
| C=C(C)C=C(N)C1CC1 + hydrogen chloride (Cl) -> CC(C=C(N)C1CC1)CCl | addition of hydrogen chloride to the C=C bond | -0.479 | -0.024 |
| C=C(C)C=C(N)C1CC1 + methane (C) -> propene (C=CC) + CC=C(N)C1CC1 | exchange of groups with methane | 0.405 | 0.270 |
| C=C(C)C=C(N)C1CC1 + 1,3-butadiene (C=CC=C) -> C=C(C)C1CC=CCC1(N)C1CC1 | Diels-Alder reaction with 1,3-butadiene | -1.303 | -0.616 |
| C=C(C)C=C(N)C1CC1 + hydrogen ([H][H]) -> C=C(C)CC(N)C1CC1 | hydrogenation of the C=C bond | -0.864 | -0.500 |
| O=CC=COCB(O)O + hydrogen bromide (Br) -> O=CC(Br)COCB(O)O | addition of hydrogen bromide to the C=C bond | -0.269 | 0.171 |
| O=CC=COCB(O)O + hydrogen ([H][H]) -> OCC=COCB(O)O | hydrogenation of the C=O bond | -0.523 | -0.159 |
| O=CC=COCB(O)O + hydroxylamine (NO) -> ON=CC=COCB(O)O + water (O) | oxime formation | -0.526 | -0.465 |
| O=CC=COCB(O)O + hydrogen peroxide (OO) -> O=C(O)C=COCB(O)O + water (O) | oxidation of the C(=O)-H group with hydrogen peroxide | -3.703 | -3.638 |
| O=CC=COCB(O)O + 1,3-butadiene (C=CC=C) -> O=CC1CC=CCC1OCB(O)O | Diels-Alder reaction with 1,3-butadiene | -1.422 | -0.791 |
| O=CC=COCB(O)O + water (O) -> O=CC(O)COCB(O)O | addition of water to the C=C bond | -0.083 | 0.393 |
| O=CC=COCB(O)O + water (O) -> O=CCC(O)OCB(O)O | addition of water to the C=C bond | -0.436 | 0.082 |
| O=CC=COCB(O)O + water (O) -> OB(O)COC=CC(O)O | hydration of the carbonyl group | 0.011 | 0.475 |
| Clc1cc(Br)cc(-c2ccccc2)c1 + nitric acid (O[N+](=O)[O-]) -> O=[N+]([O-])c1cccc(-c2cc(Cl)cc(Br)c2)c1 + water (O) | nitration of the aromatic ring with nitric acid | -1.289 | -1.213 |
| Clc1cc(Br)cc(-c2ccccc2)c1 + chlorine (ClCl) -> Clc1cc(Br)cc(-c2ccccc2)c1Cl + hydrogen chloride (Cl) | chlorination of the aromatic ring | -1.073 | -1.046 |
| Clc1cc(Br)cc(-c2ccccc2)c1 + hydrogen chloride (Cl) -> Clc1cc(Cl)cc(-c2ccccc2)c1 + hydrogen bromide (Br) | exchange of bromine for chlorine | 0.048 | 0.065 |
| Clc1cc(Br)cc(-c2ccccc2)c1 + chlorine (ClCl) -> Clc1cc(Br)cc(-c2ccccc2Cl)c1 + hydrogen chloride (Cl) | chlorination of the aromatic ring | -1.190 | -1.157 |
| Clc1cc(Br)cc(-c2ccccc2)c1 + nitric acid (O[N+](=O)[O-]) -> O=[N+]([O-])c1ccc(-c2cc(Cl)cc(Br)c2)cc1 + water (O) | nitration of the aromatic ring with nitric acid | -1.295 | -1.226 |
| Cc1ccc(CC(=O)ON=CCCO)cc1 + chlorine (ClCl) -> Cc1ccc(CC(=O)ON=CCCO)cc1Cl + hydrogen chloride (Cl) | chlorination of the aromatic ring | -1.295 | -1.255 |
| Cc1ccc(CC(=O)ON=CCCO)cc1 + hydrogen ([H][H]) -> Cc1ccc(CC(=O)ONCCCO)cc1 | hydrogenation of the C=N bond | -0.792 | -0.419 |
| Cc1ccc(CC(=O)ON=CCCO)cc1 + methane (C) -> C=NOC(=O)Cc1ccc(C)cc1 + 1-propanol (CCCO) | exchange of groups with methane | 0.458 | 0.314 |
| Cc1ccc(CC(=O)ON=CCCO)cc1 + chlorine (ClCl) -> Cc1ccc(CC(=O)ON=CCCO)c(Cl)c1 + hydrogen chloride (Cl) | chlorination of the aromatic ring | -1.297 | -1.279 |
| Cc1ccc(CC(=O)ON=CCCO)cc1 + nitric acid (O[N+](=O)[O-]) -> Cc1ccc(CC(=O)ON=CCCO)cc1[N+](=O)[O-] + water (O) | nitration of the aromatic ring with nitric acid | -1.235 | -1.144 |
| Cc1ccc(CC(=O)ON=CCCO)cc1 + nitric acid (O[N+](=O)[O-]) -> Cc1ccc(CC(=O)ON=CCCO)c([N+](=O)[O-])c1 + water (O) | nitration of the aromatic ring with nitric acid | -1.263 | -1.187 |
| Cc1ccc(CC(=O)ON=CCCO)cc1 + chlorine (ClCl) -> Cc1ccc(C(Cl)C(=O)ON=CCCO)cc1 + hydrogen chloride (Cl) | chlorination of a saturated carbon | -1.071 | -1.064 |
| Cc1ccc(CC(=O)ON=CCCO)cc1 + chlorine (ClCl) -> Cc1ccc(CC(=O)ON=CC(Cl)CO)cc1 + hydrogen chloride (Cl) | chlorination of a saturated carbon | -1.155 | -1.137 |
| CC(=O)OC=C=Cc1ccc(Cl)cc1 + chlorine (ClCl) -> CC(=O)OC=C=Cc1ccc(Cl)c(Cl)c1 + hydrogen chloride (Cl) | chlorination of the aromatic ring | -1.176 | -1.143 |
| CC(=O)OC=C=Cc1ccc(Cl)cc1 + hydrogen ([H][H]) -> CC(=O)OC=CCc1ccc(Cl)cc1 | hydrogenation of the C=C bond | -1.763 | -1.366 |
| CC(=O)OC=C=Cc1ccc(Cl)cc1 + water (O) -> acetic acid (CC(=O)O) + OC=C=Cc1ccc(Cl)cc1 | hydrolysis of the C(=O)-O bond | -0.003 | -0.076 |
| CC(=O)OC=C=Cc1ccc(Cl)cc1 + bromine (BrBr) -> CC(=O)OC(Br)C(Br)=Cc1ccc(Cl)cc1 | addition of bromine to the C=C bond | -1.627 | -1.094 |
| CC(=O)OC=C=Cc1ccc(Cl)cc1 + hydrogen bromide (Br) -> CC(=O)OC=C(Br)Cc1ccc(Cl)cc1 | addition of hydrogen bromide to the C=C bond | -1.183 | -0.686 |
| CC(=O)OC=C=Cc1ccc(Cl)cc1 + nitric acid (O[N+](=O)[O-]) -> CC(=O)OC=C=Cc1ccc(Cl)cc1[N+](=O)[O-] + water (O) | nitration of the aromatic ring with nitric acid | -1.078 | -1.006 |
| CC(=O)OC=C=Cc1ccc(Cl)cc1 + 1,3-butadiene (C=CC=C) -> CC(=O)OC1CC=CCC1=Cc1ccc(Cl)cc1 | Diels-Alder reaction with 1,3-butadiene | -2.388 | -1.721 |
| CC(=O)OC=C=Cc1ccc(Cl)cc1 + chlorine (ClCl) -> O=C(CCl)OC=C=Cc1ccc(Cl)cc1 + hydrogen chloride (Cl) | chlorination of a saturated carbon | -0.971 | -0.926 |
| CN=CP(C)C + hydrogen ([H][H]) -> CNCP(C)C | hydrogenation of the C=N bond | -0.895 | -0.516 |
| CN=CP(C)C + chlorine (ClCl) -> CP(C)C=NCCl + hydrogen chloride (Cl) | chlorination of a saturated carbon | -1.220 | -1.201 |
| CN=CP(C)C + chlorine (ClCl) -> CN=CP(C)CCl + hydrogen chloride (Cl) | chlorination of a saturated carbon | -1.160 | -1.139 |
| CC(=O)CC(C)(C)C1CCNC1 + methylamine (CN) -> CN=C(C)CC(C)(C)C1CCNC1 + water (O) | imine formation with methylamine | -0.011 | 0.054 |
| CC(=O)CC(C)(C)C1CCNC1 + hydrogen ([H][H]) -> CC(O)CC(C)(C)C1CCNC1 | hydrogenation of the C=O bond | -0.558 | -0.166 |
| CC(=O)CC(C)(C)C1CCNC1 + hydroxylamine (NO) -> CC(CC(C)(C)C1CCNC1)=NO + water (O) | oxime formation | -0.475 | -0.398 |
| CC(=O)CC(C)(C)C1CCNC1 + chlorine (ClCl) -> CC(=O)CC(C)(CCl)C1CCNC1 + hydrogen chloride (Cl) | chlorination of a saturated carbon | -1.269 | -1.248 |
| CC(=O)CC(C)(C)C1CCNC1 + chlorine (ClCl) -> CC(=O)C(Cl)C(C)(C)C1CCNC1 + hydrogen chloride (Cl) | chlorination of a saturated carbon | -1.211 | -1.167 |
| CC(=O)CC(C)(C)C1CCNC1 + hydrogen cyanide (C#N) -> CC(O)(C#N)CC(C)(C)C1CCNC1 | addition of hydrogen cyanide to the carbonyl group | -0.366 | 0.161 |
| CC(=O)CC(C)(C)C1CCNC1 + methanol (CO) -> COC(C)(O)CC(C)(C)C1CCNC1 | addition of methanol to the carbonyl group | -0.229 | 0.378 |
| CC(=O)CC(C)(C)C1CCNC1 + water (O) -> CC(O)(O)CC(C)(C)C1CCNC1 | hydration of the carbonyl group | -0.076 | 0.457 |
| CO[SiH2]S(C)=O + chlorine (ClCl) -> CO[SiH2]S(=O)CCl + hydrogen chloride (Cl) | chlorination of a saturated carbon | -1.101 | -1.068 |
| CO[SiH2]S(C)=O + chlorine (ClCl) -> CS(=O)[SiH2]OCCl + hydrogen chloride (Cl) | chlorination of a saturated carbon | -1.326 | -1.272 |